**Calculated electron affinities of radicals (isolated molecules, 298.15 K, from a machine-learned potential, ±1.9 kJ/mol)**

radical: anion, electron affinity (kJ/mol)
- C#CC1=CC=C(Br)[N]1: C#Cc1ccc(Br)[n-]1, 266
- [C]#Cc1ccc(Br)[nH]1: [C-]#Cc1ccc(Br)[nH]1, 288